Computed heats of reaction (isolated molecules, 298.15 K, from a machine-learned potential, ±2 kJ/mol):

reaction: type, ΔH (kJ/mol), ΔG (kJ/mol), log10 K
CC(C)COCc1ccccc1 + methane (C) = COCC(C)C + toluene (Cc1ccccc1): exchange of groups with methane, 20, 6, -1.0
CC(C)COCc1ccccc1 + chlorine (ClCl) = CC(C)COCc1ccccc1Cl + hydrogen chloride (Cl): chlorination of the aromatic ring, -125, -124, 21.6
CC(C)COCc1ccccc1 + chlorine (ClCl) = CC(C)(Cl)COCc1ccccc1 + hydrogen chloride (Cl): chlorination of a saturated carbon, -140, -135, 23.6
CC(C)COCc1ccccc1 + nitric acid (O[N+](=O)[O-]) = CC(C)COCc1ccc([N+](=O)[O-])cc1 + water (O): nitration of the aromatic ring with nitric acid, -129, -122, 21.4
CCCOCC + chlorine (ClCl) = CCCOCCCl + hydrogen chloride (Cl): chlorination of a saturated carbon, -115, -114, 20.0
CCCOCC + chlorine (ClCl) = CCOCC(C)Cl + hydrogen chloride (Cl): chlorination of a saturated carbon, -131, -129, 22.6
CCCOCC + methane (C) = ethane (CC) + CCCOC: exchange of groups with methane, 24, 22, -3.8
CCCOCC + methane (C) = propane (CCC) + CCOC: exchange of groups with methane, 24, 18, -3.2
CCCOCC#N + chlorine (ClCl) = CC(Cl)COCC#N + hydrogen chloride (Cl): chlorination of a saturated carbon, -127, -124, 21.7
CCCOCC#N + methane (C) = hydrogen cyanide (C#N) + CCCOCC: exchange of groups with methane, 22, 19, -3.4
CCCOCC#N + chlorine (ClCl) = N#CCOCCCCl + hydrogen chloride (Cl): chlorination of a saturated carbon, -119, -116, 20.2
CCCOCC#N + methane (C) = propane (CCC) + COCC#N: exchange of groups with methane, 25, 18, -3.2
CCCOCC(=O)OC + chlorine (ClCl) = CCCOCC(=O)OCCl + hydrogen chloride (Cl): chlorination of a saturated carbon, -111, -109, 19.0
CCCOCC(=O)OC + chlorine (ClCl) = COC(=O)COCC(C)Cl + hydrogen chloride (Cl): chlorination of a saturated carbon, -127, -125, 21.8
CCCOCC(=O)OC + water (O) = CCCOCC(=O)O + methanol (CO): hydrolysis of the C(=O)-O bond, 21, 15, -2.6
CCCOCC(=O)OC + methane (C) = ethane (CC) + CCOCC(=O)OC: exchange of groups with methane, 11, 7, -1.1
CCCOCC(N)=O + chlorine (ClCl) = CCC(Cl)OCC(N)=O + hydrogen chloride (Cl): chlorination of a saturated carbon, -142, -138, 24.2
CCCOCC(N)=O + chlorine (ClCl) = NC(=O)COCCCCl + hydrogen chloride (Cl): chlorination of a saturated carbon, -118, -113, 19.8
CCCOCC(N)=O + methane (C) = ethane (CC) + CCOCC(N)=O: exchange of groups with methane, 11, 7, -1.2
CCCOCC(N)=O + water (O) = CCCOCC(=O)O + ammonia (N): hydrolysis of the C(=O)-N bond, 17, 19, -3.2
CCCOCC1CC1 + hydrogen ([H][H]) = CCCOCC(C)C: opening of the three-membered ring with hydrogen, -161, -127, 22.3
CCCOCC1CC1 + chlorine (ClCl) = CCCOCC1(Cl)CC1 + hydrogen chloride (Cl): chlorination of a saturated carbon, -125, -122, 21.3
CCCOCC1CC1 + chlorine (ClCl) = CCCOC(Cl)C1CC1 + hydrogen chloride (Cl): chlorination of a saturated carbon, -147, -143, 25.1
CCCOCC1CC1 + hydrogen ([H][H]) = CCCCOCCC: opening of the three-membered ring with hydrogen, -153, -120, 21.1